# Computed proton affinities of COC(=O)C1(F)c2nncnc2C1(NN)OC (gas phase, 298.15 K, ±3 kJ/mol)

ion formed: atom | proton affinity (kJ/mol)
COC(=O)C1(F)c2nncnc2C1(N[NH3+])OC: N | 911.6
COC(=O)C1(F)c2n[nH+]cnc2C1(NN)OC: N | 903.1
COC(=O)C1(F)c2nncnc2C1([NH2+]N)OC: N | 896.5
COC(=O)C1(F)c2[nH+]ncnc2C1(NN)OC: N | 891.6
COC(=O)C1(F)c2nnc[nH+]c2C1(NN)OC: N | 865.4
COC(=O)C1(F)c2nncnc2C1(NN)[OH+]C: O | 848.7